## Bond dissociation enthalpies, calculated (isolated molecules, 298.15 K, ±0.5 kcal/mol)

### CC(=N)OCC1CO1

bond	radicals formed	bond dissociation enthalpy (kcal/mol)
C-H	CC(=N)OCC1[CH]O1 + hydrogen atom, [H]	103.6
C-H	CC(=N)OC[C]1CO1 + hydrogen atom, [H]	103.3
N-H	CC(=[N])OCC1CO1 + hydrogen atom, [H]	98.3
C-O	C[C]=N + [O]CC1CO1	98.3
C-H	[CH2]C(=N)OCC1CO1 + hydrogen atom, [H]	96.2
C-C	methyl radical, [CH3] + N=[C]OCC1CO1	95.6
C-H	CC(=N)O[CH]C1CO1 + hydrogen atom, [H]	95.5
C-C	[CH2]OC(C)=N + [CH]1CO1	94.7
C-O	CC(=N)[O] + [CH2]C1CO1	76.8

### CC(C)c1cnccc1C(N)=O

bond	radicals formed	bond dissociation enthalpy (kcal/mol)
C-H	CC(C)c1cnc[c]c1C(N)=O + hydrogen atom, [H]	111.8
N-H	CC(C)c1cnccc1C([NH])=O + hydrogen atom, [H]	111.8
C-H	CC(C)c1cn[c]cc1C(N)=O + hydrogen atom, [H]	107.7
C-H	CC(C)c1[c]nccc1C(N)=O + hydrogen atom, [H]	106.1
C-H	[CH2]C(C)c1cnccc1C(N)=O + hydrogen atom, [H]	101.2
C-C	isopropyl radical, C[CH]C + NC(=O)c1[c]cncc1	98.1
C-N	CC(C)c1cnccc1[C]=O + amino radical, [NH2]	98.0
C-C	CC(C)c1[c]ccnc1 + N[C]=O	96.5
C-H	C[C](C)c1cnccc1C(N)=O + hydrogen atom, [H]	88.7
C-C	methyl radical, [CH3] + C[CH]c1cnccc1C(N)=O	76.6